## Computed isomers (isolated molecules, 298.15 K)

### C11H15N2O2PS (±1.1 kJ/mol)

| isomer | enthalpy above the lowest of these (kJ/mol) |
| --- | --- |
| C#Cn1ccc(S(=O)(=O)[C@@H]2C[C@@H](P(C)C)N2)c1 | 5.7 |
| C#Cn1ccc(S(=O)(=O)[C@@H]2C[C@H](P(C)C)N2)c1 | 0.0 |

### C15H29N4O4P (±1.4 kJ/mol)

| isomer | enthalpy above the lowest of these (kJ/mol) |
| --- | --- |
| CCOC[P@@](C)c1cc(N(C)[C@H](C(=O)OC)[C@@H](C)NOCC)[nH]n1 | 0.0 |
| CCOC[P@@](C)c1cc(N(C)[C@@H](C(=O)OC)[C@H](C)NOCC)[nH]n1 | 11.0 |
| CCOC[P@@](C)c1cc(N(C)[C@H](C(=O)OC)[C@H](C)NOCC)[nH]n1 | 0.9 |
| CCOC[P@@](C)c1cc(N(C)[C@@H](C(=O)OC)[C@@H](C)NOCC)[nH]n1 | 13.3 |

### C13H20F3N7O (±1.4 kJ/mol)

| isomer | enthalpy above the lowest of these (kJ/mol) |
| --- | --- |
| CC[C@@H]1[C@@H]2C[C@@H](/N=N/c3nnon3)C[C@H](C)[C@@]2(N)CN1C(F)(F)F | 8.7 |
| CC[C@@H]1[C@@H]2C[C@@H](/N=N/c3nnon3)C[C@H](C)[C@]2(N)CN1C(F)(F)F | 0.0 |

### C6H7NO2 (±1.7 kJ/mol)

| isomer | enthalpy above the lowest of these (kJ/mol) |
| --- | --- |
| C=C[C@@H](OC#N)[C@@H]1CO1 | 168.4 |
| N#CCC(=O)C[C@@H]1CO1 | 37.8 |
| C#CC/C=N/CC(=O)O | 58.8 |
| C=CCC(=O)[C@@H](O)C#N | 0.0 |
| N#CC(=C=O)CCCO | 8.1 |
| c1noc2c1COCC2 | 61.0 |

### C8H16N2O (±0.9 kJ/mol)

| isomer | enthalpy above the lowest of these (kJ/mol) |
| --- | --- |
| CN(C)[C@@H]1CC[C@@H](/C=N/O)C1 | 0.0 |
| CN(C)[C@@H]1CC[C@H](/C=N/O)C1 | 1.9 |
| CN(C)[C@@H]1CC[C@@H](/C=N\O)C1 | 3.0 |
| CN(C)[C@@H]1CC[C@H](/C=N\O)C1 | 5.0 |

### C9H12BrN3OS (±1 kJ/mol)

| isomer | enthalpy above the lowest of these (kJ/mol) |
| --- | --- |
| CC(C)(C/C(Br)=C\C(N)=O)c1cnns1 | 0.0 |
| CC(C)(C/C(Br)=C/C(N)=O)c1cnns1 | 12.9 |

### C13H20ClNOSi (±1.1 kJ/mol)

| isomer | enthalpy above the lowest of these (kJ/mol) |
| --- | --- |
| CO/C(Cc1ccc(Cl)cc1)=N\C[Si](C)(C)C | 18.3 |
| CO/C(Cc1ccc(Cl)cc1)=N/C[Si](C)(C)C | 0.0 |

### C7H3F3N4 (±3 kJ/mol)

| isomer | enthalpy above the lowest of these (kJ/mol) |
| --- | --- |
| Fc1cnc2nnncc2c1C(F)F | 212.6 |
| FC(F)(F)c1cncc2nncnc12 | 94.5 |
| FC(F)(F)c1ncnc2cncnc12 | 0.0 |